**Computed effects of one substituent (isolated molecules, 298.15 K, from a machine-learned potential, ±0.6 kcal/mol)**

Bond dissociation enthalpy

| substituent | molecule | product | bond dissociation enthalpy (kcal/mol) |
| --- | --- | --- | --- |
| isopropenyl | C=C(C)COC(=S)CNC(C)=O | [CH2]C(=C)C + CC(=O)NCC([O])=S | 51.9 |
| 4-methylphenyl | CC(=O)NCC(=S)OCc1ccc(C)cc1 | CC(=O)NCC([O])=S + [CH2]c1ccc(C)cc1 | 52.4 |
| difluoromethyl | CC(=O)NCC(=S)OCC(F)F | CC(=O)NCC([O])=S + [CH2]C(F)F | 63.5 |
| H | COC(=S)CNC(C)=O | [CH3] + CC(=O)NCC([O])=S | 63.6 |
| cyanomethyl | CC(=O)NCC(=S)OCCC#N | CC(=O)NCC([O])=S + [CH2]CC#N | 64.5 |
| methoxy | COCOC(=S)CNC(C)=O | [CH2]OC + CC(=O)NCC([O])=S | 65.0 |
| propargyl | C#CCCOC(=S)CNC(C)=O | C#CC[CH2] + CC(=O)NCC([O])=S | 65.4 |
| allyl | C=CCCOC(=S)CNC(C)=O | [CH2]CC=C + CC(=O)NCC([O])=S | 65.6 |
| ethyl | CCCOC(=S)CNC(C)=O | [CH2]CC + CC(=O)NCC([O])=S | 66.0 |

Deprotonation enthalpy

| substituent | molecule | product | deprotonation enthalpy (kcal/mol) |
| --- | --- | --- | --- |
| nitro | CS(=O)(=O)N1CCC([N+](=O)[O-])CC1 | CS(=O)(=O)N1CC[C-]([N+](=O)[O-])CC1 | 346.6 |
| formyl | CS(=O)(=O)N1CCC(C=O)CC1 | CS(=O)(=O)N1CC[C-](C=O)CC1 | 352.4 |
| acetyl | CC(=O)C1CCN(S(C)(=O)=O)CC1 | CC(=O)[C-]1CCN(S(C)(=O)=O)CC1 | 356.9 |
| carboxy | CS(=O)(=O)N1CCC(C(=O)O)CC1 | CS(=O)(=O)N1CC[C-](C(=O)O)CC1 | 357.3 |
| methylsulfonyl | CS(=O)(=O)C1CCN(S(C)(=O)=O)CC1 | CS(=O)(=O)[C-]1CCN(S(C)(=O)=O)CC1 | 358.2 |
| methoxycarbonyl | COC(=O)C1CCN(S(C)(=O)=O)CC1 | COC(=O)[C-]1CCN(S(C)(=O)=O)CC1 | 360.6 |
| cyano | CS(=O)(=O)N1CCC(C#N)CC1 | CS(=O)(=O)N1CC[C-](C#N)CC1 | 363.1 |
| carbamoyl | CS(=O)(=O)N1CCC(C(N)=O)CC1 | CS(=O)(=O)N1CC[C-](C(N)=O)CC1 | 364.0 |

Exchange of chlorine for hydroxyl with O

| substituent | molecule | product | reaction enthalpy (kcal/mol) |
| --- | --- | --- | --- |
| cyano | N#CCCC(Cl)CC(=O)O | N#CCCC(O)CC(=O)O + Cl | 2.2 |
| H | CCC(Cl)CC(=O)O | CCC(O)CC(=O)O + Cl | 2.6 |
| benzyl | O=C(O)CC(Cl)CCCc1ccccc1 | O=C(O)CC(O)CCCc1ccccc1 + Cl | 2.6 |
| 2-oxopropyl | CC(=O)CCCC(Cl)CC(=O)O | CC(=O)CCCC(O)CC(=O)O + Cl | 2.8 |
| acetyl | CC(=O)CCC(Cl)CC(=O)O | CC(=O)CCC(O)CC(=O)O + Cl | 3.1 |
| formyl | O=CCCC(Cl)CC(=O)O | O=CCCC(O)CC(=O)O + Cl | 3.1 |
| trifluoromethyl | O=C(O)CC(Cl)CCC(F)(F)F | O=C(O)CC(O)CCC(F)(F)F + Cl | 5.1 |
| 4-chlorophenyl | O=C(O)CC(Cl)CCc1ccc(Cl)cc1 | O=C(O)CC(O)CCc1ccc(Cl)cc1 + Cl | 5.1 |